Conformers, computed (isolated molecules, atoms numbered as in the SMILES, hydrogens last, ±0.004 eV)

**CC(=O)N(c1ncc2c(n1)[C@H]([N+](=O)[O-])CCC[C@H]2Cl)C(C)C**

conformer: shape | ΔE (eV)
1: C1-C2-N4-C5 -11°; C2-N4-C5-N6 -35°; C9-C11-N12-O13 -93°; C2-N4-C20-C21 138° | 0.000
2: C1-C2-N4-C5 -9°; C2-N4-C5-N6 146°; C9-C11-N12-O13 -95°; C2-N4-C20-C21 139° | 0.015
3: C1-C2-N4-C5 18°; C2-N4-C5-N6 -152°; C9-C11-N12-O13 -90°; C2-N4-C20-C21 -69° | 0.034
4: C1-C2-N4-C5 8°; C2-N4-C5-N6 -140°; C9-C11-N12-O13 -2°; C2-N4-C20-C21 -143° | 0.084
5: C1-C2-N4-C5 23°; C2-N4-C5-N6 -153°; C9-C11-N12-O13 -8°; C2-N4-C20-C21 -71° | 0.090

**CC(=O)N(c1ncc[nH]1)[C@H](C)NC(=O)n1ccnc1**

1: C1-C2-N4-C5 177°; C2-N4-C5-N6 -173°; C2-N4-C10-C11 -112°; N4-C10-N12-C13 -82°; C10-N12-C13-O14 -13°; hydrogen bond N9-H···O3 1.92 Å; hydrogen bond N12-H···N6 2.08 Å | 0.000
2: C1-C2-N4-C5 176°; C2-N4-C5-N6 -172°; C2-N4-C10-C11 -112°; N4-C10-N12-C13 -84°; C10-N12-C13-O14 -14°; hydrogen bond N9-H···O3 1.92 Å; hydrogen bond N12-H···N6 2.08 Å | 0.001
3: C1-C2-N4-C5 177°; C2-N4-C5-N6 -174°; C2-N4-C10-C11 -111°; N4-C10-N12-C13 -82°; C10-N12-C13-O14 -13°; hydrogen bond N9-H···O3 1.92 Å; hydrogen bond N12-H···N6 2.07 Å | 0.005
4: C1-C2-N4-C5 177°; C2-N4-C5-N6 -172°; C2-N4-C10-C11 -111°; N4-C10-N12-C13 -85°; C10-N12-C13-O14 -13°; hydrogen bond N9-H···O3 1.93 Å; hydrogen bond N12-H···N6 2.07 Å | 0.005
5: C1-C2-N4-C5 177°; C2-N4-C5-N6 -172°; C2-N4-C10-C11 -112°; N4-C10-N12-C13 -84°; C10-N12-C13-O14 -16°; hydrogen bond N9-H···O3 1.92 Å; hydrogen bond N12-H···N6 2.06 Å | 0.006

**CC(=O)N(c1ncnc(NC(=O)c2cncnn2)c1N)[Si](C)(C)C**

1: C1-C2-N4-C5 -7°; C2-N4-C5-N6 -77°; N8-C9-N10-C11 -141°; C9-N10-C11-O12 -7°; N10-C11-C13-C14 178°; hydrogen bond N20-H···O12 1.89 Å | 0.000
2: C1-C2-N4-C5 -5°; C2-N4-C5-N6 -83°; N8-C9-N10-C11 140°; C9-N10-C11-O12 7°; N10-C11-C13-C14 -178°; hydrogen bond N20-H···O12 1.88 Å | 0.002
3: C1-C2-N4-C5 -173°; C2-N4-C5-N6 110°; N8-C9-N10-C11 -143°; C9-N10-C11-O12 -7°; N10-C11-C13-C14 178°; hydrogen bond N20-H···O12 1.86 Å | 0.169
4: C1-C2-N4-C5 171°; C2-N4-C5-N6 -94°; N8-C9-N10-C11 -140°; C9-N10-C11-O12 -6°; N10-C11-C13-C14 177°; hydrogen bond N20-H···O12 1.89 Å | 0.230

**CC(=O)N(c1nn[nH]n1)[C@H](O)c1ccc2cccnc2c1**

1: C1-C2-N4-C5 -4°; C2-N4-C5-N6 146°; C2-N4-C10-O11 -106°; N4-C10-O11-H27 -63°; N4-C10-C12-C13 152°; hydrogen bond O11-H···N6 2.11 Å | 0.000
2: C1-C2-N4-C5 -9°; C2-N4-C5-N6 146°; C2-N4-C10-O11 -110°; N4-C10-O11-H27 -61°; N4-C10-C12-C13 -50°; hydrogen bond O11-H···N6 2.10 Å | 0.005
3: C1-C2-N4-C5 -7°; C2-N4-C5-N6 -32°; C2-N4-C10-O11 60°; N4-C10-O11-H27 -61°; N4-C10-C12-C13 150°; hydrogen bond O11-H···O3 1.98 Å | 0.013
4: C1-C2-N4-C5 -8°; C2-N4-C5-N6 -42°; C2-N4-C10-O11 -107°; N4-C10-O11-H27 -63°; N4-C10-C12-C13 -49°; hydrogen bond O11-H···N9 2.17 Å | 0.014

**CC(=O)N(c1nnon1)C(F)(F)F**

1: C1-C2-N4-C5 179°; C2-N4-C5-N6 83°; C2-N4-C10-F11 -174° | 0.000
2: C1-C2-N4-C5 0°; C2-N4-C5-N6 -100°; C2-N4-C10-F11 179° | 0.009

**CC(=O)N(c1nnsc1C#N)C(F)F**

1: C1-C2-N4-C5 9°; C2-N4-C5-N6 68°; C2-N4-C12-F13 -111° | 0.000
2: C1-C2-N4-C5 -180°; C2-N4-C5-N6 -130°; C2-N4-C12-F13 -63° | 0.042
3: C1-C2-N4-C5 176°; C2-N4-C5-N6 -115°; C2-N4-C12-F13 -153° | 0.105